**Bond lengths and angles, computed (isolated molecules, atoms numbered as in the SMILES, hydrogens last)**

**COc1nnoc1N(CN(C)C)[C@H]1CCCC[C@H]1NC(C)=O**

bond: length (Å)
C1-O2: 1.438
O2-C3: 1.342
C3:N4: 1.364
N4:N5: 1.265
N5:O6: 1.412
O6:C7: 1.350
C7-N8: 1.376
N8-C9: 1.455
C9-N10: 1.451
N10-C11: 1.454
N10-C12: 1.452
N8-C13: 1.470
C13-C14: 1.530
C14-C15: 1.525
C15-C16: 1.522
C16-C17: 1.520
C17-C18: 1.528
C18-N19: 1.455
N19-C20: 1.362
C20-C21: 1.507
C20=O22: 1.221
C7:C3: 1.365
C18-C13: 1.531

angle: value (degrees)
C1-O2-C3: 113.7
O2-C3-N4: 123.7
O2-C3-C7: 128.2
N4-C3-C7: 108.0
C3-N4-N5: 110.1
N4-N5-O6: 108.1
N5-O6-C7: 107.3
O6-C7-N8: 116.6
O6-C7-C3: 106.4
N8-C7-C3: 136.9
C7-N8-C9: 116.0
C7-N8-C13: 120.0
C9-N8-C13: 117.2
N8-C9-N10: 112.9

**COc1nnoc1N(CN(C)C)[C@H]1CCCC[C@@H]1NC(C)=O**

bond: length (Å)
C1-O2: 1.425
O2-C3: 1.350
C3:N4: 1.352
N4:N5: 1.267
N5:O6: 1.436
O6:C7: 1.339
C7-N8: 1.366
N8-C9: 1.484
C9-N10: 1.439
N10-C11: 1.452
N10-C12: 1.448
N8-C13: 1.473
C13-C14: 1.523
C14-C15: 1.526
C15-C16: 1.523
C16-C17: 1.523
C17-C18: 1.525
C18-N19: 1.447
N19-C20: 1.363
C20-C21: 1.508
C20=O22: 1.220
C7:C3: 1.379
C18-C13: 1.540

angle: value (degrees)
C1-O2-C3: 114.3
O2-C3-N4: 123.6
O2-C3-C7: 128.4
N4-C3-C7: 107.9
C3-N4-N5: 111.3
N4-N5-O6: 106.8
N5-O6-C7: 107.6
O6-C7-N8: 118.0
O6-C7-C3: 106.4
N8-C7-C3: 135.6
C7-N8-C9: 117.2
C7-N8-C13: 115.6
C9-N8-C13: 120.0
N8-C9-N10: 116.0

**Nc1ccc([N+](=O)[O-])s1**

bond: length (Å)
N1-C2: 1.382
C2:C3: 1.376
C3:C4: 1.413
C4:C5: 1.363
C5-N6: 1.424
N6=O7: 1.229
N6-O8: 1.224
C5:S9: 1.722
S9:C2: 1.726

angle: value (degrees)
N1-C2-C3: 127.4
N1-C2-S9: 120.0
C3-C2-S9: 112.4
C2-C3-C4: 112.4
C3-C4-C5: 111.6
C4-C5-N6: 127.0
C4-C5-S9: 113.6
N6-C5-S9: 119.5
C5-N6-O7: 116.9
C5-N6-O8: 117.9
O7-N6-O8: 125.2
C5-S9-C2: 90.0

**O[C@H]1N[C@@H]1c1cccs1**

bond: length (Å)
O1-C2: 1.384
C2-N3: 1.445
N3-C4: 1.494
C4-C5: 1.476
C5:C6: 1.369
C6:C7: 1.422
C7:C8: 1.365
C8:S9: 1.711
C4-C2: 1.479
S9:C5: 1.723

angle: value (degrees)
O1-C2-N3: 116.1
O1-C2-C4: 122.1
N3-C2-C4: 61.4
C2-N3-C4: 60.4
N3-C4-C5: 119.4
N3-C4-C2: 58.2
C5-C4-C2: 120.1
C4-C5-C6: 128.5
C4-C5-S9: 120.7
C6-C5-S9: 110.7
C5-C6-C7: 113.0
C6-C7-C8: 112.3
C7-C8-S9: 111.7
C8-S9-C5: 92.2